## Enthalpies of isomers (calculated, isolated molecules, 298.15 K)

### C12H20ClNO3S2 (±0.3 kcal/mol)

| isomer | relative enthalpy (kcal/mol) |
| --- | --- |
| CS(=O)(=O)[C@]12OCCC[C@]13CSCC[C@H]3CN[C@H]2Cl | 0.0 |
| CS(=O)(=O)[C@]12OCCC[C@]13CSCC[C@@H]3CN[C@H]2Cl | 2.2 |
| CS(=O)(=O)[C@]12OCCC[C@]13CSCC[C@H]3CN[C@@H]2Cl | 3.5 |
| CS(=O)(=O)[C@]12OCCC[C@@]13CSCC[C@H]3CN[C@H]2Cl | 6.0 |

### C15H15F4N3O2 (±1 kcal/mol)

| isomer | relative enthalpy (kcal/mol) |
| --- | --- |
| O[C@H](c1ccc2c(F)cccc2n1)[C@@H]1N[C@H](OC(F)F)NC[C@H]1F | 0.0 |
| C=C(F)C(C)(C)c1c(OC(F)(F)F)cccc1N(C)c1ncon1 | 44.8 |
| ONC1(/N=C/c2cncc(OC(F)(F)F)c2C#CF)CCCCC1 | 100.0 |